Calculated isomers (isolated molecules, 298.15 K):

C6H8ClFS (±0.018 eV)

isomer	relative enthalpy (eV)
C=C[C@H](CCl)S/C=C\F	0.000
C=C[C@H](CF)S/C=C\Cl	0.009

C12H14N4O2S (±0.04 eV)

isomer	relative enthalpy (eV)
O=S(=O)(Nc1ccccc1)[C@H]1Cc2nc[nH]c2CN1	0.000
C=C(S)[C@H]1c2ncnnc2[C@H](NC(C)=O)C[C@@H]1C=O	0.942
C=C(c1ccc(C(C)C)cc1)S(=O)(=O)c1nnn[nH]1	2.205
CC(C)c1ccccc1NCc1nsnc1[N+](=O)[O-]	2.795

C17H25FN2O2 (±0.014 eV)

isomer	relative enthalpy (eV)
CC(C)(C)[C@H](CO)c1ccc(NC(=O)[C@H]2CC[C@H](F)C2)nc1	0.000
CC(C)(C)[C@H](CO)c1ccc(NC(=O)[C@@H]2CC[C@@H](F)C2)nc1	0.025
CC(C)(C)[C@H](CO)c1ccc(NC(=O)[C@@H]2CC[C@H](F)C2)nc1	0.105
CC(C)(C)[C@H](CO)c1ccc(NC(=O)[C@H]2CC[C@@H](F)C2)nc1	0.106

C14H23BrClNS (±0.012 eV)

isomer	relative enthalpy (eV)
CC(C)(C)[C@]12CCN[C@H]3CCS[C@@]31C[C@@H](Cl)[C@H]2Br	0.000
CC(C)(C)[C@]12CCN[C@H]3CCS[C@]31C[C@@H](Cl)[C@@H]2Br	0.447
CC(C)(C)[C@]12CCN[C@H]3CCS[C@]31C[C@@H](Cl)[C@H]2Br	0.651
CC(C)(C)[C@]12CCN[C@@H]3CCS[C@]31C[C@@H](Cl)[C@H]2Br	2.089

C20H29N3S (±0.04 eV)

isomer	relative enthalpy (eV)
CS[C@]1(CNc2ccnc3cnccc23)CCC[C@]1(C)C(C)(C)C	0.000
NCc1ccccc1/C=N/[C@H]1CC[C@H]2[C@@H]1CC[C@@H]1CCCNS[C@H]12	0.289
c1n[nH]cc1CCCc1c[nH]c(CS[C@]23CCCCC[C@@H]2CC3)c1	1.037

C8H15NO2 (±0.009 eV)

isomer	relative enthalpy (eV)
CO[C@H]1C[C@H](CN)CCC1=O	0.000
CO[C@H]1C[C@@H](CN)CCC1=O	0.018

C10H10O2S (±0.01 eV)

isomer	relative enthalpy (eV)
O=C(O)C/C=C/C=C/c1cccs1	0.000
O=C(O)C/C=C\C=C\c1cccs1	0.040
O=C(O)C/C=C/C=C\c1cccs1	0.122
O=C(O)C/C=C\C=C/c1cccs1	0.173

C7H12OS (±0.018 eV)

isomer	relative enthalpy (eV)
CC[C@H]1CC[C@@H](S)C1=O	0.000
C=C[C@H]1CO[C@@H](SC)C1	1.111